Conformers, calculated (isolated molecules, atoms numbered as in the SMILES, hydrogens last, ±0.1 kcal/mol):

**Cl/C=C(/Oc1ccccc1)C1CC1**

{"conformer": "1", "shape": "C2-C3-O4-C5 7°; C3-O4-C5-C6 80°; C2-C3-C11-C12 148°", "delta_e_kcal_per_mol": 0.00}
{"conformer": "2", "shape": "C2-C3-O4-C5 93°; C3-O4-C5-C6 174°; C2-C3-C11-C12 136°", "delta_e_kcal_per_mol": 0.22}
{"conformer": "3", "shape": "C2-C3-O4-C5 117°; C3-O4-C5-C6 164°; C2-C3-C11-C12 -37°", "delta_e_kcal_per_mol": 3.04}
{"conformer": "4", "shape": "C2-C3-O4-C5 -60°; C3-O4-C5-C6 -23°; C2-C3-C11-C12 -145°", "delta_e_kcal_per_mol": 4.37}

**Cl/C=C(\Oc1ccccc1)C1CC1**

{"conformer": "1", "shape": "C2-C3-O4-C5 125°; C3-O4-C5-C6 149°; C2-C3-C11-C12 31°", "delta_e_kcal_per_mol": 0.00}
{"conformer": "2", "shape": "C2-C3-O4-C5 -90°; C3-O4-C5-C6 15°; C2-C3-C11-C12 26°", "delta_e_kcal_per_mol": 0.33}

**Cl/C=C(/c1cccs1)C1CC1**

{"conformer": "1", "shape": "C2-C3-C4-C5 156°; C2-C3-C9-C10 136°", "delta_e_kcal_per_mol": 0.00}
{"conformer": "2", "shape": "C2-C3-C4-C5 40°; C2-C3-C9-C10 -38°", "delta_e_kcal_per_mol": 2.37}

**ClC/C(=C\C1CCC1)C1CC1**

{"conformer": "1", "shape": "Cl1-C2-C3-C4 104°; C3-C4-C5-C6 -129°; C2-C3-C9-C10 -82°", "delta_e_kcal_per_mol": 0.00}
{"conformer": "2", "shape": "Cl1-C2-C3-C4 92°; C3-C4-C5-C6 128°; C2-C3-C9-C10 84°", "delta_e_kcal_per_mol": 0.24}
{"conformer": "3", "shape": "Cl1-C2-C3-C4 -104°; C3-C4-C5-C6 -173°; C2-C3-C9-C10 83°", "delta_e_kcal_per_mol": 0.63}
{"conformer": "4", "shape": "Cl1-C2-C3-C4 -108°; C3-C4-C5-C6 50°; C2-C3-C9-C10 151°", "delta_e_kcal_per_mol": 2.84}
{"conformer": "5", "shape": "Cl1-C2-C3-C4 98°; C3-C4-C5-C6 65°; C2-C3-C9-C10 33°", "delta_e_kcal_per_mol": 5.47}

**ClC/C(=C/c1ccc(Cl)cc1)C1CC1**

{"conformer": "1", "shape": "Cl1-C2-C3-C4 113°; C3-C4-C5-C6 -148°; C2-C3-C12-C13 -64°", "delta_e_kcal_per_mol": 0.00}
{"conformer": "2", "shape": "Cl1-C2-C3-C4 -99°; C3-C4-C5-C6 -145°; C2-C3-C12-C13 -68°", "delta_e_kcal_per_mol": 1.20}

**ClC/C(=C\c1ccc(Cl)cc1)C1CC1**

{"conformer": "1", "shape": "Cl1-C2-C3-C4 104°; C3-C4-C5-C6 141°; C2-C3-C12-C13 -150°", "delta_e_kcal_per_mol": 0.00}
{"conformer": "2", "shape": "Cl1-C2-C3-C4 104°; C3-C4-C5-C6 -40°; C2-C3-C12-C13 88°", "delta_e_kcal_per_mol": 0.06}
{"conformer": "3", "shape": "Cl1-C2-C3-C4 107°; C3-C4-C5-C6 140°; C2-C3-C12-C13 135°", "delta_e_kcal_per_mol": 0.91}
{"conformer": "4", "shape": "Cl1-C2-C3-C4 -108°; C3-C4-C5-C6 103°; C2-C3-C12-C13 -94°", "delta_e_kcal_per_mol": 2.54}